## Isomers (calculated, gas phase, 298.15 K)

### C11H10BrFO2 (±0.7 kcal/mol)

isomer: ΔH relative to the lowest isomer listed (kcal/mol)
- C=C[C@H](Br)OC(=O)Cc1ccc(F)cc1: 0.0
- C=C[C@H](OC(=O)CBr)c1ccc(F)cc1: 2.3

### C10H16O4S (±0.2 kcal/mol)

- C=C[C@H](OC/C=C\CC(C)=O)S(C)(=O)=O: 0.0
- C=C[C@H](OC/C=C/CC(C)=O)S(C)(=O)=O: 0.1

### C11H13NO3 (±0.7 kcal/mol)

- CC(=O)O[C@H](O)/C=C/c1ccc(N)cc1: 0.0
- COc1ccc(C(=O)CNC(C)=O)cc1: 0.6

### C12H14F2O (±0.2 kcal/mol)

- COc1ccc([C@H]2CC[C@@H]2C(F)F)cc1: 0.0
- COc1ccc([C@H]2CC[C@H]2C(F)F)cc1: 1.8

### C11H11N9O3S (±0.3 kcal/mol)

- CC(=O)Nc1c(O)oc(CSc2ncn[nH]2)c1/N=C/n1ncnn1: 0.0
- CC(=O)Nc1c(O)oc(CSc2ncn[nH]2)c1/N=C\n1ncnn1: 1.5

### C6H8OS2 (±0.4 kcal/mol)

- C=C[C@H](S)S/C=C/C=O: 0.0
- C=C[C@H](C=O)S/C=C\S: 1.9
- C#CCCC(=O)SCS: 2.8
- CC#CC(=S)C[S@](C)=O: 30.2
- C#CCC(=S)C[S@](C)=O: 33.7

### C7H8O2 (±0.4 kcal/mol)

- C#CCC(=O)CC(C)=O: 0.0
- c1coc([C@H]2CCO2)c1: 0.3

### C8H11N7O3S2 (±0.9 kcal/mol)

- CC(=O)Nc1nnsc1S[C@H](CCO)n1nnc(O)n1: 0.0
- NNc1cc(NS(=O)(=O)c2n[nH]nc2S)ccc1NO: 43.5